Electron affinities of radicals (calculated, gas phase, 298.15 K, ±2 kJ/mol)

radical: anion | electron affinity (kJ/mol)
CN(C)C(=O)[CH]C1CC1: CN(C)C(=O)[CH-]C1CC1 | 133
[CH2]C(=O)N(C)CC: [CH2-]C(=O)N(C)CC | 151
CCN(C)C(=O)[CH]c1cccs1: CCN(C)C(=O)[CH-]c1cccs1 | 169
CN(C)C(=O)[CH]C(F)(F)F: CN(C)C(=O)[CH-]C(F)(F)F | 243